Calculated geometry (isolated molecules, Å, at the energy minimum):

30
C8H15BrN4OS
N 0.954 1.690 2.668
H -1.734 0.500 -1.783
C 0.025 1.186 1.802
S 0.939 -1.327 1.759
C 0.588 0.161 0.777
Br 3.069 -0.346 -0.851
C -0.836 -1.915 1.469
H -1.529 1.568 -0.393
C 0.169 1.500 -1.730
H -0.144 2.414 -2.232
C -0.514 -0.330 -0.222
O -1.139 1.532 1.859
N 0.071 -1.284 -1.142
H -0.314 -2.824 -2.466
N -1.518 -0.968 0.626
C 1.741 0.884 0.070
H -1.951 -0.247 1.192
C -0.876 -2.076 -1.912
H -0.736 -2.883 0.984
H 1.759 1.127 2.880
N 1.183 1.881 -0.746
C -1.025 0.853 -1.037
H 0.738 -1.878 -0.669
H -1.340 -2.027 2.423
H -1.392 -1.451 -2.641
H -1.635 -2.575 -1.303
H 1.889 2.489 -1.132
H 0.559 2.194 3.444
H 2.417 1.344 0.778
H 0.581 0.811 -2.472
SMILES: CN[C@]12CCN[C@H](Br)[C@]1(C(N)=O)SCN2

30
C8H15BrN4OS
H 1.568 -2.982 -0.976
H 2.893 0.757 -1.339
H -2.124 1.847 1.590
O -1.591 -1.654 -1.375
H 0.054 0.731 2.023
S 0.669 -2.090 1.137
H -0.224 2.620 0.329
H 1.976 0.038 0.929
H -2.695 -1.707 1.570
C 2.545 1.371 -0.505
C -1.607 -1.449 -0.167
C -0.427 -0.760 0.570
N 1.534 0.708 0.313
C -0.999 1.990 -0.116
Br -1.743 -0.359 3.228
N 1.065 -0.982 -1.322
C -0.842 0.286 1.599
N -2.617 -1.906 0.591
H 2.657 -1.801 -0.216
C 0.492 0.030 -0.447
H -1.735 2.633 -0.596
H 3.390 1.616 0.134
C 1.625 -2.016 -0.486
H -1.126 0.574 -1.748
N -1.716 1.213 0.915
H 0.255 1.662 -1.832
H 2.156 2.307 -0.904
H -3.363 -2.374 0.110
C -0.363 1.073 -1.156
H 0.295 -1.375 -1.854
SMILES: CN[C@]12CCN[C@@H](Br)[C@]1(C(N)=O)SCN2

25
C9H14N2
C -0.519 -1.089 -0.211
C -1.871 0.669 0.872
C 1.243 1.651 2.325
H 1.413 -1.974 -1.859
H -0.226 1.132 -2.136
C 0.705 -0.379 -0.831
C -0.511 -1.284 1.303
H -2.858 0.249 1.077
H -2.201 0.058 -1.197
H -1.946 1.754 0.935
H -0.792 -1.994 -0.751
C -0.140 0.890 -1.078
H 2.085 2.274 2.501
H 0.179 1.771 -0.525
C 0.286 0.946 2.123
H 1.887 0.360 -3.254
H -1.288 -1.997 1.580
N 2.245 -0.390 -2.677
C -1.385 0.180 -0.490
N 1.125 -1.025 -2.062
H 2.840 0.037 -1.971
C -0.882 0.089 1.906
H 0.440 -1.658 1.681
H -1.370 -0.038 2.873
H 1.541 -0.232 -0.134
SMILES: C#C[C@H]1C[C@H]2C[C@H](NN)[C@H]2C1

25
C9H14N2
H -0.838 1.033 -2.630
H -1.331 1.987 0.180
H 0.720 1.177 2.132
C 1.495 -0.489 0.948
C 0.650 1.156 -0.068
H -0.625 -0.273 0.820
C -0.590 1.838 -0.605
N 1.285 -2.761 1.662
H 2.310 1.584 1.433
H 0.438 -0.797 -1.992
C -0.359 -0.622 -1.269
H 2.358 -0.679 0.307
H -1.051 -1.461 -1.301
C 1.390 1.028 1.283
C 0.201 -0.279 0.095
H -4.803 0.346 -1.395
H 2.178 -3.156 1.402
H -0.429 2.785 -1.115
H 0.780 -1.169 2.706
C -1.104 0.734 -1.616
N 1.517 -1.408 2.055
H 1.420 1.168 -0.847
H 0.691 -2.786 0.835
C -2.554 0.587 -1.554
C -3.750 0.458 -1.464
SMILES: C#C[C@H]1C[C@H]2C[C@@H](NN)[C@@H]2C1